Calculated bond dissociation enthalpies (isolated molecules, 298.15 K, ±0.02 eV)

CC(C)c1cccc(NC(=O)CC=O)c1:

bond  radicals formed                      bond dissociation enthalpy (eV)
C-C   [CH3] + C[CH]c1cccc(NC(=O)CC=O)c1    3.417
C-C   C[CH]C + O=CCC(=O)Nc1c[c]ccc1        4.380
C-N   CC(C)c1c[c]ccc1 + [NH]C(=O)CC=O      4.889
C-N   CC(C)c1cccc([NH])c1 + O=[C]CC=O      3.748
C-C   CC(C)c1cccc(N[C]=O)c1 + [CH2]C=O     3.503
C-C   [CH2]C(=O)Nc1cccc(C(C)C)c1 + [CH]=O  3.487
C-H   [CH2]C(C)c1cccc(NC(=O)CC=O)c1 + [H]  4.415
C-H   C[C](C)c1cccc(NC(=O)CC=O)c1 + [H]    3.774
C-H   CC(C)c1[c]ccc(NC(=O)CC=O)c1 + [H]    4.896
C-H   CC(C)c1c[c]cc(NC(=O)CC=O)c1 + [H]    4.884
C-H   CC(C)c1cc[c]c(NC(=O)CC=O)c1 + [H]    4.929
N-H   CC(C)c1cccc([N]C(=O)CC=O)c1 + [H]    4.262
C-H   CC(C)c1cccc(NC(=O)[CH]C=O)c1 + [H]   3.872
C-H   CC(C)c1cccc(NC(=O)C[C]=O)c1 + [H]    3.921
C-H   CC(C)c1[c]c(NC(=O)CC=O)ccc1 + [H]    4.873

COc1c[nH]c2cc(Cl)ccc12:

bond  radicals formed                   bond dissociation enthalpy (eV)
C-O   [CH3] + [O]c1c[nH]c2cc(Cl)ccc12   2.364
C-O   C[O] + Clc1ccc2[c]c[nH]c2c1       4.548
C-Cl  COc1c[nH]c2c[c]ccc12 + [Cl]       4.218
C-H   [CH2]Oc1c[nH]c2cc(Cl)ccc12 + [H]  4.242
C-H   COc1[c][nH]c2cc(Cl)ccc12 + [H]    4.975
N-H   COC1=C[N]c2cc(Cl)ccc21 + [H]      3.652
C-H   COc1c[nH]c2[c]c(Cl)ccc12 + [H]    5.004
C-H   COc1c[nH]c2cc(Cl)[c]cc12 + [H]    4.983
C-H   COc1c[nH]c2cc(Cl)c[c]c12 + [H]    4.950

COC(C)(OC)c1ccc(C#N)cc1:

bond  radicals formed                    bond dissociation enthalpy (eV)
C-O   [CH3] + COC(C)([O])c1ccc(C#N)cc1   3.665
C-O   C[O] + CO[C](C)c1ccc(C#N)cc1       3.390
C-C   CO[C](OC)c1ccc(C#N)cc1 + [CH3]     3.382
C-C   CO[C](C)OC + N#Cc1cc[c]cc1         4.383
C-C   COC(C)(OC)c1cc[c]cc1 + [C]#N       5.823
C-H   [CH2]OC(C)(OC)c1ccc(C#N)cc1 + [H]  4.193
C-H   [CH2]C(OC)(OC)c1ccc(C#N)cc1 + [H]  4.463
C-H   COC(C)(OC)c1[c]cc(C#N)cc1 + [H]    4.931
C-H   COC(C)(OC)c1c[c]c(C#N)cc1 + [H]    4.955

CC(=O)NCc1scnc1C=O:

bond  radicals formed               bond dissociation enthalpy (eV)
C-C   [CH3] + O=[C]NCc1scnc1C=O     3.879
C-N   C[C]=O + [NH]Cc1scnc1C=O      4.230
C-N   CC([NH])=O + [CH2]c1scnc1C=O  3.574
C-C   [CH2]NC(C)=O + O=Cc1[c]scn1   4.635
C-C   CC(=O)NCc1[c]ncs1 + [CH]=O    4.471
C-H   [CH2]C(=O)NCc1scnc1C=O + [H]  4.266
N-H   CC(=O)[N]Cc1scnc1C=O + [H]    4.755
C-H   CC(=O)N[CH]c1scnc1C=O + [H]   3.288
C-H   CC(=O)NCc1s[c]nc1C=O + [H]    4.847
C-H   CC(=O)NCc1scnc1[C]=O + [H]    4.044

COCCCCCC(C)C:

bond  radicals formed          bond dissociation enthalpy (eV)
C-O   [CH3] + CC(C)CCCCC[O]    3.608
C-O   C[O] + [CH2]CCCCC(C)C    3.711
C-C   [CH2]OC + [CH2]CCCC(C)C  3.735
C-C   [CH2]COC + [CH2]CCC(C)C  3.879
C-C   [CH2]CCOC + [CH2]CC(C)C  3.839
C-C   [CH2]CCCOC + [CH2]C(C)C  3.828
C-C   [CH2]CCCCOC + C[CH]C     3.763
C-C   C[CH]CCCCCOC + [CH3]     3.806
C-H   [CH2]OCCCCCC(C)C + [H]   4.164
C-H   CO[CH]CCCCC(C)C + [H]    4.112
C-H   COC[CH]CCCC(C)C + [H]    4.326
C-H   COCC[CH]CCC(C)C + [H]    4.284
C-H   COCCC[CH]CC(C)C + [H]    4.240
C-H   COCCCC[CH]C(C)C + [H]    4.279
C-H   COCCCCC[C](C)C + [H]     4.180
C-H   [CH2]C(C)CCCCCOC + [H]   4.411

O=C(COP(=O)(O)O)OCC1CC1:

bond  radicals formed                    bond dissociation enthalpy (eV)
C-C   O=[C]OCC1CC1 + [CH2]OP(=O)(O)O     4.135
C-O   [CH2]C(=O)OCC1CC1 + [O]P(=O)(O)O   3.948
O-P   [O]CC(=O)OCC1CC1 + O=[P](O)O       5.125
O-P   O=C(CO[P](=O)O)OCC1CC1 + [OH]      5.458
C-O   O=[C]COP(=O)(O)O + [O]CC1CC1       4.481
C-O   [O]C(=O)COP(=O)(O)O + [CH2]C1CC1   4.025
C-C   [CH2]OC(=O)COP(=O)(O)O + [CH]1CC1  4.356
C-H   O=C([CH]OP(=O)(O)O)OCC1CC1 + [H]   4.021
O-H   [O]P(=O)(O)OCC(=O)OCC1CC1 + [H]    5.083
C-H   O=C(COP(=O)(O)O)O[CH]C1CC1 + [H]   4.247
C-H   O=C(COP(=O)(O)O)OC[C]1CC1 + [H]    4.666
C-H   O=C(COP(=O)(O)O)OCC1[CH]C1 + [H]   4.745

O=NOC1CCCC(Cc2ccccc2)C1:

bond  radicals formed                   bond dissociation enthalpy (eV)
N-O   [N]=O + [O]C1CCCC(Cc2ccccc2)C1    1.846
C-O   [O]N=O + [CH]1CCCC(Cc2ccccc2)C1   2.690
C-C   O=NOC1C[CH]CCC1 + [CH2]c1ccccc1   3.356
C-C   [CH2]C1CCCC(ON=O)C1 + [c]1ccccc1  4.502
C-H   O=NO[C]1CCCC(Cc2ccccc2)C1 + [H]   4.229
C-H   O=NOC1[CH]CCC(Cc2ccccc2)C1 + [H]  4.346
C-H   O=NOC1C[CH]CC(Cc2ccccc2)C1 + [H]  4.298
C-H   O=NOC1CC[CH]C(Cc2ccccc2)C1 + [H]  4.325
C-H   O=NOC1CCC[C](Cc2ccccc2)C1 + [H]   4.237
C-H   O=NOC1CCCC([CH]c2ccccc2)C1 + [H]  3.850
C-H   O=NOC1CCCC(Cc2[c]cccc2)C1 + [H]   4.872
C-H   O=NOC1CCCC(Cc2c[c]ccc2)C1 + [H]   4.880
C-H   O=NOC1CCCC(Cc2cc[c]cc2)C1 + [H]   4.898
C-H   O=NOC1[CH]C(Cc2ccccc2)CCC1 + [H]  4.360

FC(F)(F)c1ccc(CC#C[SiH3])cc1:

bond  radicals formed                        bond dissociation enthalpy (eV)
C-F   [F] + F[C](F)c1ccc(CC#C[SiH3])cc1      5.179
C-C   F[C](F)F + [SiH3]C#CCc1cc[c]cc1        4.789
C-C   FC(F)(F)c1cc[c]cc1 + [CH2]C#C[SiH3]    3.915
C-C   [CH2]c1ccc(C(F)(F)F)cc1 + [C]#C[SiH3]  4.805
C-Si  [C]#CCc1ccc(C(F)(F)F)cc1 + [SiH3]      5.532
C-H   FC(F)(F)c1[c]cc(CC#C[SiH3])cc1 + [H]   4.925
C-H   FC(F)(F)c1c[c]c(CC#C[SiH3])cc1 + [H]   4.931
C-H   FC(F)(F)c1ccc([CH]C#C[SiH3])cc1 + [H]  3.404
Si-H  FC(F)(F)c1ccc(CC#C[SiH2])cc1 + [H]     3.940